**Vibrations (calculated, isolated molecules, harmonic)**

**CP(C)CN(C=O)Cc1ccccc1, C11H16NOP**

Vibrational wavenumbers, cm⁻¹: 18, 26, 36, 54, 80, 120, 182, 190, 198, 203, 244, 265, 289, 314, 351, 398, 410, 418, 491, 614, 627, 664, 685, 714, 728, 740, 757, 808, 832, 837, 866, 884, 905, 940, 947, 966, 986, 993, 1009, 1018, 1024, 1050, 1103, 1173, 1192, 1198, 1201, 1237, 1293, 1308, 1318, 1334, 1338, 1362, 1390, 1422, 1463, 1465, 1468, 1472, 1478, 1482, 1486, 1492, 1533, 1634, 1654, 1739, 2981, 3013, 3022, 3026, 3059, 3071, 3112, 3113, 3126, 3128, 3129, 3167, 3175, 3186, 3196, 3207
Zero-point energy: 657 kJ/mol
Entropy at 298.15 K (vibrations below 60 cm^-1 counted as 60): 518.4 J/(mol K)
Rotational constants (GHz): 0.930, 0.370, 0.289

**CP(C)CN(C=O)Cc1ccco1, C9H14NO2P**

Vibrational wavenumbers, cm⁻¹: 25, 37, 42, 58, 80, 123, 181, 196, 202, 210, 249, 271, 302, 336, 346, 406, 453, 610, 627, 681, 692, 719, 735, 750, 762, 811, 829, 840, 882, 886, 899, 919, 932, 957, 968, 978, 1021, 1031, 1106, 1168, 1180, 1215, 1251, 1288, 1301, 1310, 1319, 1336, 1384, 1421, 1429, 1452, 1461, 1468, 1472, 1477, 1479, 1480, 1549, 1643, 1742, 2989, 3026, 3031, 3034, 3051, 3103, 3105, 3114, 3122, 3127, 3131, 3255, 3268, 3293
Zero-point energy: 578 kJ/mol
Entropy at 298.15 K (vibrations below 60 cm^-1 counted as 60): 505.7 J/(mol K)
Rotational constants (GHz): 1.151, 0.412, 0.336